Interaction energies, calculated (gas phase, molecules kept rigid in the shapes that they have in contact, zero with the same shapes far apart, from a machine-learned potential, ±0.4 kJ/mol):

methylphosphine (CP) and isobutane (CC(C)C), P···C:

{"distance_angstrom": 3.76, "interaction_energy_kj_per_mol": -3.1}
{"distance_angstrom": 3.96, "interaction_energy_kj_per_mol": -7.0}
{"distance_angstrom": 4.16, "interaction_energy_kj_per_mol": -7.9}
{"distance_angstrom": 4.36, "interaction_energy_kj_per_mol": -7.4}
{"distance_angstrom": 4.56, "interaction_energy_kj_per_mol": -6.4}
{"distance_angstrom": 4.86, "interaction_energy_kj_per_mol": -4.8}
{"distance_angstrom": 5.16, "interaction_energy_kj_per_mol": -3.5}
{"distance_angstrom": 5.66, "interaction_energy_kj_per_mol": -2.0}
{"distance_angstrom": 6.16, "interaction_energy_kj_per_mol": -1.1}
{"distance_angstrom": 7.16, "interaction_energy_kj_per_mol": -0.4}
{"distance_angstrom": 8.16, "interaction_energy_kj_per_mol": -0.2}
{"distance_angstrom": 10.16, "interaction_energy_kj_per_mol": 0.0}

ethane (CC) and cyclopentane (C1CCCC1), C···C:

{"distance_angstrom": 3.39, "interaction_energy_kj_per_mol": -3.8}
{"distance_angstrom": 3.59, "interaction_energy_kj_per_mol": -7.4}
{"distance_angstrom": 3.79, "interaction_energy_kj_per_mol": -8.2}
{"distance_angstrom": 3.99, "interaction_energy_kj_per_mol": -7.7}
{"distance_angstrom": 4.19, "interaction_energy_kj_per_mol": -6.7}
{"distance_angstrom": 4.49, "interaction_energy_kj_per_mol": -5.1}
{"distance_angstrom": 4.79, "interaction_energy_kj_per_mol": -3.7}
{"distance_angstrom": 5.29, "interaction_energy_kj_per_mol": -2.1}
{"distance_angstrom": 5.79, "interaction_energy_kj_per_mol": -1.2}
{"distance_angstrom": 6.79, "interaction_energy_kj_per_mol": -0.5}
{"distance_angstrom": 7.79, "interaction_energy_kj_per_mol": -0.2}
{"distance_angstrom": 9.79, "interaction_energy_kj_per_mol": -0.1}

Oc1cncs1 and benzonitrile (N#Cc1ccccc1), H···N:

{"distance_angstrom": 1.53, "interaction_energy_kj_per_mol": -20.8}
{"distance_angstrom": 1.73, "interaction_energy_kj_per_mol": -39.7}
{"distance_angstrom": 1.93, "interaction_energy_kj_per_mol": -43.9}
{"distance_angstrom": 2.13, "interaction_energy_kj_per_mol": -41.6}
{"distance_angstrom": 2.33, "interaction_energy_kj_per_mol": -36.8}
{"distance_angstrom": 2.63, "interaction_energy_kj_per_mol": -29.1}
{"distance_angstrom": 2.93, "interaction_energy_kj_per_mol": -22.5}
{"distance_angstrom": 3.43, "interaction_energy_kj_per_mol": -14.8}
{"distance_angstrom": 3.93, "interaction_energy_kj_per_mol": -10.0}
{"distance_angstrom": 4.93, "interaction_energy_kj_per_mol": -5.1}
{"distance_angstrom": 5.93, "interaction_energy_kj_per_mol": -2.8}
{"distance_angstrom": 7.93, "interaction_energy_kj_per_mol": -1.2}